## Heats of reaction, calculated (gas phase, 298.15 K, from a machine-learned potential, ±3 kJ/mol)

| reaction | type | heat of reaction (kJ/mol) |
| --- | --- | --- |
| CC(C)CC(=O)Nc1cc(C(=O)O)cc([N+](=O)[O-])c1 + O ⇌ CC(C)CC(=O)Nc1cccc(C(=O)O)c1 + O[N+](=O)[O-] | reverse of the nitration of the aromatic ring with nitric acid | 120 |
| CC(C)(Cl)CC(=O)Nc1cccc(C(=O)O)c1 + Cl ⇌ CC(C)CC(=O)Nc1cccc(C(=O)O)c1 + ClCl | reverse of the chlorination of a saturated carbon | 138 |
| CC(C)CC(=O)Nc1ccc(Cl)c(C(=O)O)c1 + Cl ⇌ CC(C)CC(=O)Nc1cccc(C(=O)O)c1 + ClCl | reverse of the chlorination of the aromatic ring | 98 |
| CC(C)CC(=O)Nc1ccccc1 + O=C=O ⇌ CC(C)CC(=O)Nc1cccc(C(=O)O)c1 | reverse of the loss of carbon dioxide | 15 |
| COCC(=O)N(C)C(C)Cl + Cl ⇌ CCN(C)C(=O)COC + ClCl | reverse of the chlorination of a saturated carbon | 134 |
| CCNC + COCC(=O)O ⇌ CCN(C)C(=O)COC + O | reverse of the hydrolysis of the C(=O)-N bond | -28 |
| COCC(=O)N(C)CCCl + Cl ⇌ CCN(C)C(=O)COC + ClCl | reverse of the chlorination of a saturated carbon | 120 |
| CCN(C)C=O + CCOC ⇌ CCN(C)C(=O)COC + C | reverse of the exchange of groups with methane | -15 |